**Vibrations (calculated, isolated molecules, harmonic)**

CC(=O)O[P@@H]CB(O)O, C3H8BO4P

Vibrational wavenumbers, cm⁻¹: 38, 63, 77, 96, 103, 156, 208, 285, 346, 382, 427, 498, 507, 602, 607, 618, 694, 761, 776, 822, 868, 906, 1020, 1030, 1044, 1044, 1059, 1074, 1160, 1291, 1368, 1411, 1413, 1445, 1479, 1487, 1777, 2418, 3016, 3066, 3103, 3141, 3183, 3852, 3867
Zero-point energy: 3.384 eV
Entropy at 298.15 K (vibrations below 60 cm^-1 counted as 60): 435.7 J/(mol K)
Rotational constants (GHz): 1.941, 1.012, 0.802

NCc1ccc(C(=O)O)nc1, C7H8N2O2

Vibrational wavenumbers, cm⁻¹: 42, 89, 100, 168, 212, 266, 312, 341, 417, 427, 508, 542, 624, 659, 706, 746, 752, 807, 839, 854, 891, 952, 997, 1016, 1046, 1076, 1130, 1147, 1180, 1243, 1259, 1301, 1320, 1327, 1398, 1430, 1450, 1514, 1524, 1620, 1648, 1663, 1835, 3000, 3063, 3168, 3203, 3224, 3506, 3597, 3613
Zero-point energy: 4.076 eV
Entropy at 298.15 K (vibrations below 60 cm^-1 counted as 60): 407.9 J/(mol K)
Rotational constants (GHz): 3.414, 0.576, 0.504

CN(C)CC(=O)N(C)C[Si](C)(C)C, C9H22N2OSi

Vibrational wavenumbers, cm⁻¹: 23, 46, 52, 81, 94, 120, 141, 143, 154, 163, 174, 189, 199, 213, 216, 227, 254, 264, 301, 326, 362, 385, 409, 436, 493, 599, 608, 666, 675, 680, 703, 707, 720, 778, 795, 819, 864, 876, 882, 887, 999, 1028, 1068, 1072, 1122, 1141, 1153, 1172, 1207, 1232, 1282, 1287, 1290, 1298, 1303, 1307, 1322, 1386, 1434, 1444, 1449, 1452, 1455, 1462, 1467, 1471, 1472, 1476, 1481, 1491, 1494, 1502, 1507, 1517, 1523, 1543, 1701, 2949, 2958, 2985, 3018, 3021, 3026, 3028, 3031, 3064, 3074, 3084, 3089, 3092, 3104, 3105, 3109, 3110, 3113, 3121, 3126, 3130, 3174
Zero-point energy: 8.322 eV
Entropy at 298.15 K (vibrations below 60 cm^-1 counted as 60): 572.0 J/(mol K)
Rotational constants (GHz): 1.187, 0.383, 0.379